Distorted molecules: computed positions (nm), relaxed positions (nm), forces (kJ/mol/nm, ±9) and work on the way back, half of force times distance (kJ/mol); atoms in the order of the SMILES, hydrogens last

CN(CC1CC1)C(=O)CC1CCC1:

atom,x (nm),y (nm),z (nm),x0 (nm),y0 (nm),z0 (nm),Fx (kJ/mol/nm),Fy (kJ/mol/nm),Fz (kJ/mol/nm),work (kJ/mol)
C1,-0.1976,0.1230,-0.1142,-0.2014,0.1191,-0.1067,-3089,-4640,2715,25.1
N2,-0.1288,-0.0083,-0.1019,-0.1341,-0.0090,-0.1018,-960,1665,-2250,1.8
C3,-0.1025,-0.0781,-0.2285,-0.1113,-0.0758,-0.2291,-5208,726,-528,23.9
C4,-0.0130,-0.0079,-0.3173,-0.0084,-0.0060,-0.3141,1821,1936,236,6.4
C5,0.1332,-0.0257,-0.2755,0.1367,-0.0262,-0.2810,1206,2007,-2279,7.9
C6,0.0767,-0.0870,-0.4026,0.0781,-0.0892,-0.4044,-584,-2683,1536,1.2
C7,-0.0637,-0.0528,0.0058,-0.0672,-0.0539,0.0084,-1530,780,1087,3.7
O8,-0.0049,-0.1579,0.0012,0.0001,-0.1559,0.0063,1256,-1110,579,3.5
C9,-0.0864,0.0267,0.1355,-0.0812,0.0282,0.1354,3614,915,-480,10.1
C10,0.0038,-0.0334,0.2462,0.0053,-0.0254,0.2470,-160,1958,7,7.7
C11,0.1582,-0.0142,0.2225,0.1586,-0.0133,0.2347,-2215,-1896,4653,27.1
C12,0.1596,0.0139,0.3808,0.1637,0.0180,0.3858,3321,574,1133,10.8
C13,0.0159,0.0538,0.3802,0.0142,0.0564,0.3777,-803,1575,-2611,6.0
H14,-0.1390,0.1982,-0.1323,-0.1331,0.2012,-0.1302,3369,3981,-1234,14.6
H15,-0.2515,0.1428,-0.0211,-0.2507,0.1409,-0.0125,418,38,192,1.0
H16,-0.2815,0.1196,-0.1804,-0.2777,0.1150,-0.1843,-42,-406,-1019,2.8
H17,-0.0794,-0.1763,-0.1992,-0.0779,-0.1767,-0.2066,881,-1143,-158,1.5
H18,-0.2104,-0.0873,-0.2862,-0.2067,-0.0816,-0.2818,2157,149,1366,7.4
H19,-0.0365,0.0968,-0.3512,-0.0364,0.0916,-0.3515,-98,-1310,399,3.3
H20,0.1590,-0.0913,-0.1975,0.1586,-0.0906,-0.1971,8,-546,868,0.0
H21,0.2089,0.0591,-0.2958,0.2037,0.0573,-0.2944,-1445,-1356,530,5.3
H22,0.1014,-0.0467,-0.4936,0.1057,-0.0481,-0.5004,698,715,-1823,7.2
H23,0.0573,-0.1988,-0.4024,0.0624,-0.1960,-0.4034,378,1500,-75,3.1
H24,-0.0548,0.1397,0.1160,-0.0540,0.1321,0.1147,-506,-2167,501,7.7
H25,-0.1850,0.0287,0.1660,-0.1864,0.0295,0.1658,-2164,-66,346,1.5
H26,-0.0205,-0.1346,0.2795,-0.0214,-0.1289,0.2685,31,26,-655,3.7
H27,0.2103,-0.1018,0.2006,0.2127,-0.0997,0.1971,874,-1046,-958,1.6
H28,0.1868,0.0713,0.1756,0.1854,0.0743,0.1753,553,2143,-1690,3.1
H29,0.1771,-0.0780,0.4457,0.1778,-0.0727,0.4443,-185,882,-1070,3.0
H30,0.2410,0.0925,0.4169,0.2338,0.0936,0.4202,-1646,-1410,-580,4.2
H31,0.0035,0.1655,0.3468,0.0023,0.1631,0.3575,150,-1828,853,6.7
H32,-0.0509,0.0289,0.4607,-0.0508,0.0286,0.4604,-97,34,409,-0.1

Sum of the work: 212.8 kJ/mol. Energy above the relaxed shape: 215.2 kJ/mol

CN[C@@H](C(=O)O)[C@H]1CO1:

atom,x (nm),y (nm),z (nm),x0 (nm),y0 (nm),z0 (nm),Fx (kJ/mol/nm),Fy (kJ/mol/nm),Fz (kJ/mol/nm),work (kJ/mol)
C1,-0.0461,-0.2181,0.0032,-0.0489,-0.2214,0.0024,-3364,61,707,4.3
N2,-0.0613,-0.0769,-0.0239,-0.0583,-0.0780,-0.0237,4450,-704,359,7.1
C3,0.0440,-0.0055,0.0555,0.0403,-0.0016,0.0504,-960,1960,-4201,16.3
C4,0.1760,0.0068,-0.0360,0.1720,0.0056,-0.0271,-1477,265,8121,38.9
O5,0.2746,0.0372,0.0301,0.2758,0.0379,0.0236,-52,-202,-2477,7.9
O6,0.1497,-0.0197,-0.1531,0.1589,-0.0222,-0.1571,4826,448,-4890,31.4
C7,-0.0035,0.1381,0.0671,-0.0060,0.1412,0.0716,1380,1481,1866,4.8
C8,-0.0850,0.2141,-0.0281,-0.0868,0.2121,-0.0272,458,-1506,368,1.3
O9,-0.1406,0.1601,0.0902,-0.1457,0.1587,0.0927,-1017,-400,510,3.5
H10,0.0432,-0.2542,-0.0294,0.0475,-0.2585,-0.0321,2588,-761,-849,8.3
H11,-0.0594,-0.2447,0.1091,-0.0585,-0.2454,0.1088,100,115,-159,0.0
H12,-0.1234,-0.2698,-0.0534,-0.1268,-0.2733,-0.0528,-32,-234,61,0.5
H13,-0.1458,-0.0432,0.0035,-0.1502,-0.0438,0.0020,-2941,946,968,5.5
H14,0.0703,-0.0404,0.1497,0.0628,-0.0451,0.1484,250,-1053,1575,0.5
H15,0.0636,-0.0434,-0.1708,0.0647,-0.0465,-0.1678,-3591,-801,183,-0.5
H16,0.0581,0.2037,0.1380,0.0578,0.1989,0.1372,-540,-1123,-1133,3.2
H17,-0.1183,0.1700,-0.1175,-0.1163,0.1615,-0.1182,-337,-563,-947,2.4
H18,-0.0786,0.3167,-0.0275,-0.0823,0.3199,-0.0311,258,2072,-64,3.0

Sum of the work: 138.5 kJ/mol. Energy above the relaxed shape: 136.0 kJ/mol

COC(=O)c1cc(=O)c2ccccc2o1:

atom,x (nm),y (nm),z (nm),x0 (nm),y0 (nm),z0 (nm),Fx (kJ/mol/nm),Fy (kJ/mol/nm),Fz (kJ/mol/nm),work (kJ/mol)
C1,0.0419,0.4501,0.1127,0.0412,0.4517,0.1105,30,359,-1721,2.2
O2,0.0631,0.3090,0.1066,0.0628,0.3099,0.1081,1310,654,1232,1.0
C3,-0.0125,0.2440,0.0260,-0.0169,0.2441,0.0236,-2742,-346,-2293,8.8
O4,-0.1005,0.2925,-0.0451,-0.1005,0.2951,-0.0459,1184,-324,916,-0.8
C5,0.0116,0.0972,0.0266,0.0109,0.0971,0.0260,-237,333,-208,0.1
C6,0.1014,0.0387,0.1051,0.1041,0.0385,0.1034,875,-386,526,0.8
C7,0.1238,-0.1055,0.1003,0.1243,-0.1061,0.0995,-637,-93,-503,0.1
O8,0.2049,-0.1621,0.1701,0.2072,-0.1636,0.1683,456,-294,334,0.4
C9,0.0362,-0.1779,0.0033,0.0353,-0.1757,0.0051,116,2961,573,3.7
C10,0.0415,-0.3124,-0.0117,0.0416,-0.3148,-0.0116,616,-779,283,1.0
C11,-0.0420,-0.3724,-0.0979,-0.0425,-0.3781,-0.1007,-831,-2862,-1542,10.5
C12,-0.1330,-0.3006,-0.1759,-0.1348,-0.3032,-0.1749,-739,-1363,-227,2.3
C13,-0.1429,-0.1659,-0.1604,-0.1429,-0.1662,-0.1601,1084,49,618,0.1
C14,-0.0553,-0.1029,-0.0715,-0.0572,-0.1035,-0.0697,-205,-8,148,0.3
O15,-0.0687,0.0336,-0.0598,-0.0698,0.0321,-0.0596,14,-491,-178,0.3
H16,0.0591,0.4946,0.0098,0.0603,0.4940,0.0124,-86,-449,1229,1.7
H17,0.1136,0.4853,0.1843,0.1111,0.4903,0.1836,67,248,215,0.5
H18,-0.0611,0.4692,0.1389,-0.0612,0.4733,0.1397,-105,141,246,0.4
H19,0.1633,0.0987,0.1711,0.1646,0.0986,0.1693,-195,-143,-129,0.0
H20,0.1141,-0.3677,0.0426,0.1140,-0.3691,0.0474,417,-309,489,1.4
H21,-0.0377,-0.4842,-0.1124,-0.0375,-0.4852,-0.1136,-15,1319,241,-0.8
H22,-0.2023,-0.3564,-0.2431,-0.2007,-0.3528,-0.2447,711,650,537,1.3
H23,-0.2111,-0.1123,-0.2169,-0.2132,-0.1063,-0.2160,-1088,1132,-788,4.2

Sum of the work: 39.5 kJ/mol. Energy above the relaxed shape: 38.6 kJ/mol